Computed isomers (isolated molecules, 298.15 K)

C4H8N2OS (±0.18 kcal/mol)

| isomer | enthalpy above the lowest of these (kcal/mol) |
| --- | --- |
| C[S@](=O)C[C@H](N)C#N | 0.1 |
| C[S@](=O)C[C@@H](N)C#N | 0.0 |

C8H9F2N (±0.5 kcal/mol)

| isomer | enthalpy above the lowest of these (kcal/mol) |
| --- | --- |
| FC(F)CCc1ccncc1 | 0.0 |
| FC(F)[C@H]1Cc2cc[nH]c2C1 | 6.4 |
| N#CC/C=C/[C@H]1C[C@@H]1C(F)F | 36.6 |
| FC[C@H](F)Cc1ccncc1 | 8.0 |
| N#CCC1=CCC[C@H]1C(F)F | 12.0 |
| N#C[C@H]1C=CCC[C@H]1C(F)F | 11.3 |
| NCc1ccccc1C(F)F | 1.6 |

C6H11NO2S (±0.2 kcal/mol)

| isomer | enthalpy above the lowest of these (kcal/mol) |
| --- | --- |
| C=C(C)[C@H]1C[N@@]1S(C)(=O)=O | 3.5 |
| C=C(C)[C@H]1C[N@]1S(C)(=O)=O | 0.0 |

C16H23N3O3S (±0.3 kcal/mol)

| isomer | enthalpy above the lowest of these (kcal/mol) |
| --- | --- |
| CCO[C@H]1CC[C@@]2(C(=O)Nc3ccc(C(N)=O)[nH]3)CCSC[C@H]12 | 3.7 |
| CCO[C@H]1CC[C@]2(C(=O)Nc3ccc(C(N)=O)[nH]3)CCSC[C@H]12 | 0.0 |
| CCO[C@H]1CC[C@@]2(C(=O)Nc3ccc(C(N)=O)[nH]3)CCSC[C@@H]12 | 1.0 |
| CCO[C@H]1CC[C@]2(C(=O)Nc3ccc(C(N)=O)[nH]3)CCSC[C@@H]12 | 2.7 |